Geometry (computed, gas phase, Å, at the energy minimum):

C[S@@](=O)COC=O, C3H6O3S:

13
C[S@@](=O)COC=O
O 0.25 -1.35 -0.07
H 1.64 0.13 -0.20
S -0.49 1.22 -0.30
C 0.69 -0.13 -0.65
O 0.18 2.43 -0.84
H 0.76 -0.20 -1.73
C -0.55 -2.12 -0.85
H -0.88 1.98 1.89
O -0.89 -1.85 -1.96
H -0.48 0.24 1.87
H -0.82 -3.02 -0.30
C -0.23 1.22 1.47
H 0.81 1.46 1.67

Rotational constants (GHz): 4.475, 1.377, 1.203

Cc1ccc(COC=O)cc1, C9H10O2:

21
Cc1ccc(COC=O)cc1
H 2.18 0.39 3.16
C 1.57 0.37 0.19
H 0.07 -1.78 2.32
O -2.64 0.62 -1.48
C -2.39 1.86 -1.88
H -1.17 -0.11 -2.74
C -0.73 -1.15 0.44
C 0.61 0.39 -0.82
H -1.63 -1.75 0.54
C 0.22 -1.16 1.45
H 2.41 -1.34 2.98
H -3.23 2.51 -1.60
H -2.13 -1.30 -1.82
C -1.60 -0.35 -1.77
C 1.39 -0.40 1.34
H 0.76 1.00 -1.70
H 3.40 -0.21 2.05
H 2.47 0.96 0.09
C 2.40 -0.39 2.44
O -1.42 2.24 -2.48
C -0.55 -0.37 -0.70

Rotational constants (GHz): 2.710, 0.614, 0.543

NC(=O)COC=O, C3H5NO3:

12
NC(=O)COC=O
C -0.38 -0.61 0.03
C -1.66 1.17 0.83
C 0.99 -0.93 -0.54
H -1.64 2.24 1.05
H 2.76 -0.08 -1.02
H -0.54 -1.22 0.92
H 1.59 1.03 -0.35
H -1.14 -0.87 -0.70
O 1.24 -2.07 -0.88
N 1.85 0.10 -0.65
O -2.61 0.46 0.97
O -0.47 0.78 0.36

Rotational constants (GHz): 7.511, 1.451, 1.225

O=COCB(O)O, C2H5BO4:

12
O=COCB(O)O
H -1.34 -2.25 -1.48
H 0.87 -0.94 1.00
O 0.66 1.33 -0.91
C -0.58 -1.61 -1.03
H -0.52 -0.32 1.90
H 0.80 0.51 -1.40
O -1.00 -1.15 0.13
C -0.06 -0.37 0.92
O 0.49 -1.37 -1.54
B 0.24 1.09 0.35
O 0.09 2.12 1.23
H 0.35 2.96 0.83

Rotational constants (GHz): 5.210, 1.869, 1.472